A molecule relaxed and distorted: calculated positions (Å); atoms in the order of the SMILES, hydrogens last

CC#C[C@@H](C#N)C[S@@](C)=O

0.241 eV higher:
{"atoms": ["C", "C", "C", "C", "C", "N", "C", "S", "C", "O", "H", "H", "H", "H", "H", "H", "H", "H", "H"],
 "positions": [[-1.898, -3.455, -0.918], [-1.377, -2.089, -0.882], [-0.887, -0.961, -0.883], [-0.378, 0.382, -0.867], [-1.422, 1.413, -1.063], [-2.25, 2.175, -1.175], [0.373, 0.67, 0.46], [1.312, 2.195, 0.298], [2.192, 2.029, 1.909], [2.304, 1.999, -0.789], [-1.929, -3.823, -1.961], [-2.942, -3.447, -0.519], [-1.299, -4.104, -0.279], [0.366, 0.511, -1.686], [-0.357, 0.752, 1.307], [1.115, -0.166, 0.625], [1.429, 2.055, 2.711], [2.72, 1.079, 1.867], [2.861, 2.838, 1.933]]}

Relaxed:
{"atoms": ["C", "C", "C", "C", "C", "N", "C", "S", "C", "O", "H", "H", "H", "H", "H", "H", "H", "H", "H"],
 "positions": [[-1.902, -3.438, -0.922], [-1.359, -2.084, -0.895], [-0.915, -0.964, -0.892], [-0.362, 0.391, -0.863], [-1.422, 1.391, -1.072], [-2.245, 2.192, -1.206], [0.373, 0.656, 0.458], [1.305, 2.203, 0.318], [2.178, 2.012, 1.875], [2.284, 1.964, -0.77], [-1.898, -3.83, -1.936], [-2.926, -3.446, -0.555], [-1.308, -4.102, -0.296], [0.364, 0.507, -1.672], [-0.324, 0.721, 1.293], [1.096, -0.142, 0.626], [1.463, 2.045, 2.696], [2.726, 1.073, 1.862], [2.868, 2.849, 1.95]]}